Calculated bonds broken and formed (gas phase, 298.15 K, bond dissociation enthalpies in kcal/mol, machine-learned potential, ±0.6 kcal/mol)

CC(=O)NC(=O)N[N+](=O)[O-] + OO → CC(=O)NO + O=C(O)N[N+](=O)[O-]: ΔH -27.7 kcal/mol
  broken: N-C in CC(=O)NC(=O)N[N+](=O)[O-] 102.0, O-O in OO 50.1
  formed: N-O in CC(=O)NO 70.3, C-O in O=C(O)N[N+](=O)[O-] 109.5

CC(=O)NNC(=O)NC(F)(F)F + N → NF + CC(=O)NNC(=O)NC(F)F: ΔH 57.9 kcal/mol
  broken: F-C in CC(=O)NNC(=O)NC(F)(F)F 124.2, N-H in N 107.2
  formed: F-N in NF 69.7, C-H in CC(=O)NNC(=O)NC(F)F 103.8